# Computed enthalpies of homolysis (isolated molecules, 298.15 K, ±0.02 eV)

## O=[N+]([O-])C1CCN(O)C1

bond: radicals formed, enthalpy of homolysis (eV)
N-O: O=[N+]([O-])C1CC[N]C1 + [OH], 2.637
C-H: O=[N+]([O-])[C]1CCN(O)C1 + [H], 4.110
C-H: O=[N+]([O-])C1[CH]CN(O)C1 + [H], 4.327
C-H: O=[N+]([O-])C1C[CH]N(O)C1 + [H], 4.158
O-H: [O]N1CCC([N+](=O)[O-])C1 + [H], 3.297
C-H: O=[N+]([O-])C1[CH]N(O)CC1 + [H], 4.032
C-N: O=[N+][O-] + ON1C[CH]CC1, 2.658

## COc1ncc(CN)cn1

C-O: [CH3] + NCc1cnc([O])nc1, 3.393
C-O: C[O] + NCc1cn[c]nc1, 4.652
C-C: COc1nc[c]cn1 + [CH2]N, 4.261
C-N: [CH2]c1cnc(OC)nc1 + [NH2], 3.203
C-H: [CH2]Oc1ncc(CN)cn1 + [H], 4.278
C-H: COc1n[c]c(CN)cn1 + [H], 4.595
C-H: COc1ncc([CH]N)cn1 + [H], 3.532
N-H: COc1ncc(C[NH])cn1 + [H], 4.363

## NCc1ccc(C(F)(F)F)nc1

C-N: [NH2] + [CH2]c1ccc(C(F)(F)F)nc1, 3.196
C-C: [CH2]N + FC(F)(F)c1cc[c]cn1, 4.207
C-C: NCc1cc[c]nc1 + F[C](F)F, 4.541
C-F: NCc1ccc([C](F)F)nc1 + [F], 5.170
N-H: [NH]Cc1ccc(C(F)(F)F)nc1 + [H], 4.346
C-H: N[CH]c1ccc(C(F)(F)F)nc1 + [H], 3.427
C-H: NCc1[c]cc(C(F)(F)F)nc1 + [H], 4.901
C-H: NCc1c[c]c(C(F)(F)F)nc1 + [H], 4.946
C-H: NCc1[c]nc(C(F)(F)F)cc1 + [H], 4.663

## CNC1CCCC(O)C1

C-N: [CH3] + [NH]C1CCCC(O)C1, 3.483
C-N: C[NH] + OC1C[CH]CCC1, 3.573
C-O: CNC1C[CH]CCC1 + [OH], 4.139
C-H: [CH2]NC1CCCC(O)C1 + [H], 4.010
N-H: C[N]C1CCCC(O)C1 + [H], 4.103
C-H: CN[C]1CCCC(O)C1 + [H], 3.908
C-H: CNC1[CH]CCC(O)C1 + [H], 4.336
C-H: CNC1C[CH]CC(O)C1 + [H], 4.281
C-H: CNC1CC[CH]C(O)C1 + [H], 4.322
C-H: CNC1CCC[C](O)C1 + [H], 4.069
O-H: CNC1CCCC([O])C1 + [H], 4.576
C-H: CNC1[CH]C(O)CCC1 + [H], 4.342